# Bonds broken and formed (calculated, isolated molecules, 298.15 K, bond dissociation enthalpies in kJ/mol, machine-learned potential, ±2 kJ/mol)

COP(=O)(OC)OCCCCC#N + hydrogen bromide, Br → N#CCCCCBr + COP(=O)(O)OC; broken C-O in COP(=O)(OC)OCCCCC#N 393, Br-H in hydrogen bromide, Br 365; formed C-Br in N#CCCCCBr 298, O-H in COP(=O)(O)OC 476; ΔH 758 - 774 = -16 kJ/mol

COP(=O)(OC)OCCCCOC(C)=O + hydrogen fluoride, F → CC(=O)OCCCF + trimethyl phosphate, COP(=O)(OC)OC; broken C-C in COP(=O)(OC)OCCCCOC(C)=O 392, F-H in hydrogen fluoride, F 570; formed C-F in CC(=O)OCCCF 475, C-H in trimethyl phosphate, COP(=O)(OC)OC 418; ΔH 962 - 893 = 69 kJ/mol

COP(=O)(OC)OCCCCS + bromine, BrBr → SCCCBr + COP(=O)(OC)OCBr; broken C-C in COP(=O)(OC)OCCCCS 384, Br-Br in bromine, BrBr 192; formed C-Br in SCCCBr 301, C-Br in COP(=O)(OC)OCBr 288; ΔH 576 - 589 = -13 kJ/mol

CS(=O)(=O)CCCCBr + hydrogen peroxide, OO → CS(=O)(=O)CCO + OCCBr; broken C-C in CS(=O)(=O)CCCCBr 366, O-O in hydrogen peroxide, OO 210; formed C-O in CS(=O)(=O)CCO 397, C-O in OCCBr 389; ΔH 576 - 786 = -210 kJ/mol